## Effects of one substituent, computed (gas phase, 298.15 K, from a machine-learned potential, ±2 kJ/mol)

### Bond dissociation enthalpy

substituent: molecule; product; bond dissociation enthalpy (kJ/mol)
2-furyl: CN(Cc1ccc(F)cc1)C(=O)Cc1ccco1; C[N]Cc1ccc(F)cc1 + O=[C]Cc1ccco1; 390.7
silyl: CN(Cc1ccc(F)cc1)C(=O)C[SiH3]; C[N]Cc1ccc(F)cc1 + O=[C]C[SiH3]; 381.9
fluoro: CN(Cc1ccc(F)cc1)C(=O)CF; C[N]Cc1ccc(F)cc1 + O=[C]CF; 385.6
H: CC(=O)N(C)Cc1ccc(F)cc1; C[C]=O + C[N]Cc1ccc(F)cc1; 382.0
methylthio: CSCC(=O)N(C)Cc1ccc(F)cc1; CSC[C]=O + C[N]Cc1ccc(F)cc1; 386.8
allyl: C=CCCC(=O)N(C)Cc1ccc(F)cc1; C=CCC[C]=O + C[N]Cc1ccc(F)cc1; 383.5

substituent: molecule; product; bond dissociation enthalpy (kJ/mol)
amino: C#CCC#CCN; C#C[CH]C#CCN + [H]; 335.9
dimethylamino: C#CCC#CCN(C)C; C#C[CH]C#CCN(C)C + [H]; 335.5
acetoxy: C#CCC#CCOC(C)=O; C#C[CH]C#CCOC(C)=O + [H]; 337.7
methoxycarbonyl: C#CCC#CCC(=O)OC; C#C[CH]C#CCC(=O)OC + [H]; 337.6
H: C#CCC#CC; C#C[CH]C#CC + [H]; 335.8
isopropyl: C#CCC#CCC(C)C; C#C[CH]C#CCC(C)C + [H]; 335.4
methylsulfonyl: C#CCC#CCS(C)(=O)=O; C#C[CH]C#CCS(C)(=O)=O + [H]; 338.5
benzyl: C#CCC#CCCc1ccccc1; C#C[CH]C#CCCc1ccccc1 + [H]; 336.3
ethyl: C#CCC#CCCC; C#C[CH]C#CCCC + [H]; 335.5
methoxy: C#CCC#CCOC; C#C[CH]C#CCOC + [H]; 337.0
carbamoyl: C#CCC#CCC(N)=O; C#C[CH]C#CCC(N)=O + [H]; 338.3
carboxy: C#CCC#CCC(=O)O; C#C[CH]C#CCC(=O)O + [H]; 337.7

### Proton affinity

substituent: molecule; product; proton affinity (kJ/mol)
acetyl: COCOC(=O)C(O)C(C)=O; COCOC(=O)C([OH2+])C(C)=O; 826.0
phenyl: COCOC(=O)C(O)c1ccccc1; COCOC(=O)C([OH2+])c1ccccc1; 832.5
carboxy: COCOC(=O)C(O)C(=O)O; COCOC(=O)C([OH2+])C(=O)O; 802.3
methoxycarbonyl: COCOC(=O)C(O)C(=O)OC; COCOC(=O)C([OH2+])C(=O)OC; 826.6
benzyl: COCOC(=O)C(O)Cc1ccccc1; COCOC(=O)C([OH2+])Cc1ccccc1; 838.5
formyl: COCOC(=O)C(O)C=O; COCOC(=O)C([OH2+])C=O; 802.1
hydroxymethyl: COCOC(=O)C(O)CO; COCOC(=O)C([OH2+])CO; 822.5